Relaxed molecules: calculated positions (Å); atoms in the order of the SMILES, hydrogens last

{"atoms": ["C", "O", "C", "C", "O", "C", "O", "C", "C", "C", "O", "H", "H", "H", "H", "H", "H", "H", "H", "H", "H"],
 "positions": [[-1.336, -2.131, 0.516], [-0.406, -1.073, 0.393], [-0.91, 0.015, -0.348], [-1.752, 0.946, 0.52], [-0.816, 1.802, 1.188], [0.369, 1.816, 0.529], [1.293, 2.483, 0.887], [0.267, 0.917, -0.69], [1.502, 0.125, -1.115], [2.598, -0.097, -0.121], [1.527, -0.316, -2.242], [-1.61, -2.517, -0.469], [-2.241, -1.816, 1.041], [-0.851, -2.915, 1.089], [-1.444, -0.339, -1.232], [-2.425, 1.559, -0.083], [-2.318, 0.417, 1.281], [-0.009, 1.553, -1.535], [2.179, -0.547, 0.778], [3.028, 0.861, 0.168], [3.352, -0.744, -0.557]]}

Bonds of each atom but hydrogen, with their lengths:
C1: O2 1.414, H12 1.093, H13 1.093, H14 1.085
O2: C1 1.414, C3 1.410
C3: O2 1.410, C4 1.526, C8 1.522, H15 1.092
C4: C3 1.526, O5 1.434, H16 1.092, H17 1.086
O5: C4 1.434, C6 1.356
C6: O5 1.356, O7 1.194, C8 1.518
O7: C6 1.194
C8: C3 1.522, C6 1.518, C9 1.527, H18 1.093
C9: C8 1.527, C10 1.496, O11 1.210
C10: C9 1.496, H19 1.089, H20 1.089, H21 1.085
O11: C9 1.210

Double bonds: C6=O7, C9=O11

SMILES: CO[C@H]1COC(=O)[C@H]1C(C)=O

---

{"atoms": ["C", "C", "C", "O", "C", "C", "O", "C", "H", "H", "H", "H", "H", "H", "H", "H", "H", "H"],
 "positions": [[0.311, 3.129, -2.461], [-0.273, 2.674, -1.509], [-0.975, 2.103, -0.351], [-0.852, 0.705, -0.263], [0.477, 0.291, -0.015], [0.489, -1.199, 0.174], [-0.076, -1.513, 1.425], [-0.156, -2.904, 1.618], [0.817, 3.531, -3.302], [-0.605, 2.58, 0.564], [-2.04, 2.311, -0.434], [0.864, 0.779, 0.887], [1.121, 0.558, -0.86], [1.524, -1.56, 0.124], [-0.079, -1.673, -0.634], [-0.777, -3.375, 0.85], [-0.605, -3.071, 2.592], [0.837, -3.366, 1.595]]}

Bonds of each atom but hydrogen, with their lengths:
C1: C2 1.206, H9 1.061
C2: C1 1.206, C3 1.470
C3: C2 1.470, O4 1.406, H10 1.096, H11 1.088
O4: C3 1.406, C5 1.414
C5: O4 1.414, C6 1.502, H12 1.096, H13 1.095
C6: C5 1.502, O7 1.408, H14 1.097, H15 1.096
O7: C6 1.408, C8 1.407
C8: O7 1.407, H16 1.094, H17 1.085, H18 1.095

Triple bond: C1#C2

SMILES: C#CCOCCOC

---

{"atoms": ["C", "O", "C", "C", "C", "O", "C", "C", "N", "O", "O", "H", "H", "H", "H", "H", "H", "H", "H", "H"],
 "positions": [[-1.5, 2.223, 0.592], [-0.974, 0.973, 0.201], [-1.078, 0.775, -1.191], [-0.435, -0.559, -1.524], [1.057, -0.511, -1.271], [1.802, 0.008, -2.079], [1.637, -1.079, -0.027], [0.912, -1.349, 1.053], [1.552, -1.851, 2.265], [2.758, -2.037, 2.265], [0.8, -2.054, 3.211], [-2.56, 2.299, 0.334], [-1.386, 2.3, 1.668], [-0.96, 3.042, 0.11], [-2.13, 0.771, -1.497], [-0.565, 1.578, -1.732], [-0.568, -0.758, -2.585], [-0.92, -1.351, -0.955], [2.709, -1.215, -0.011], [-0.148, -1.204, 1.178]]}

Bonds of each atom but hydrogen, with their lengths:
C1: O2 1.411, H12 1.094, H13 1.085, H14 1.093
O2: C1 1.411, C3 1.410
C3: O2 1.410, C4 1.518, H15 1.096, H16 1.096
C4: C3 1.518, C5 1.514, H17 1.088, H18 1.089
C5: C4 1.514, O6 1.215, C7 1.485
O6: C5 1.215
C7: C5 1.485, C8 1.329, H19 1.081
C8: C7 1.329, N9 1.460, H20 1.077
N9: C8 1.460, O10 1.220, O11 1.225
O10: N9 1.220
O11: N9 1.225

Double bonds: C5=O6, C7=C8, N9=O10

SMILES: COCCC(=O)/C=C/[N+](=O)[O-]